Geometry, calculated (isolated molecules, Å, at the energy minimum)

36
C15H20O
H 0.362 1.669 -3.249
C 0.152 0.998 -1.225
H 3.258 -1.169 -1.902
H -2.181 1.204 4.288
H -0.171 2.525 3.706
C 2.521 0.254 -4.107
H -1.430 -2.196 1.784
H -3.217 -0.037 2.530
O -1.789 -1.624 -1.518
C 1.885 0.243 -2.746
C -0.215 1.514 3.296
H -2.916 -1.746 0.963
C 1.771 -0.588 -0.472
H 1.327 1.744 1.796
H -1.207 -0.877 -1.687
C 0.638 0.177 -0.203
C 2.382 -0.558 -1.721
C 0.262 1.514 1.853
H -1.969 0.403 0.305
C -1.324 -2.277 -0.348
C -1.830 -1.633 0.934
C -2.190 0.292 2.409
C -1.616 0.991 3.389
H 0.486 -0.611 1.761
H -0.264 2.298 1.299
H -0.711 1.628 -1.047
H 2.515 1.255 -4.535
H 3.552 -0.091 -4.059
H 0.453 0.906 3.915
C -1.511 -0.144 1.137
H 1.982 -0.401 -4.792
C -0.004 0.169 1.165
H -1.705 -3.297 -0.400
H -0.234 -2.337 -0.351
C 0.762 1.026 -2.474
H 2.176 -1.223 0.306
SMILES: Cc1ccc([C@H]2CCC=C[C@@H]2CCO)cc1

25
C11H12ClN
C 1.304 -0.377 -3.124
H -1.371 0.510 0.345
H 1.577 0.824 0.974
Cl 1.258 -1.998 0.955
H -0.716 -1.578 3.263
H -0.843 2.301 2.088
H 2.271 -0.291 -3.602
C 1.161 -0.046 -1.782
C -0.344 0.482 3.068
H -1.055 -1.807 0.824
H 2.020 0.290 -1.220
H -1.696 -1.269 -3.954
H 0.631 2.079 0.182
H -0.517 0.662 4.121
C -0.090 -0.164 -1.184
C -0.300 -1.096 1.152
N 0.307 -0.811 -3.898
C 0.569 1.227 0.858
C -0.891 -0.922 -3.319
C -0.337 0.153 0.267
C 0.034 1.658 2.218
C -0.476 -0.760 2.597
H 0.774 2.262 2.744
H -2.134 -0.716 -1.584
C -1.135 -0.613 -1.987
SMILES: Cl[C@H]1C=CCC[C@H]1c1ccncc1

25
C11H12ClN
H 0.286 1.240 -0.878
H -0.942 2.597 0.584
H 3.230 -0.976 -1.323
H -1.021 -1.489 -0.833
C -1.094 1.751 1.240
H 1.414 -1.365 0.221
H -0.353 -1.436 -3.381
C 0.149 0.273 -0.386
H 2.683 0.642 -1.687
C -1.791 1.910 2.433
C -0.608 0.495 0.896
C 0.191 -1.026 -2.540
Cl -2.092 0.255 -1.933
C -0.857 -0.546 1.788
C 1.531 -0.344 -0.151
H 2.054 0.221 0.621
C -1.564 -0.288 2.954
C 1.518 -0.897 -2.586
H 2.041 -1.194 -3.486
H -2.176 2.882 2.711
C 2.333 -0.366 -1.445
N -2.032 0.917 3.291
C -0.625 -0.617 -1.354
H -0.509 -1.551 1.588
H -1.765 -1.088 3.656
SMILES: Cl[C@H]1C=CCC[C@@H]1c1ccncc1

21
C8H11ClO
H 1.015 2.047 0.796
H 2.045 -2.150 -0.789
C 0.117 1.523 2.728
H -1.696 -1.439 -0.924
H 0.761 2.183 3.293
C -0.847 0.489 -0.784
H 0.714 -1.016 -2.737
C 0.259 1.437 1.277
O -0.810 2.184 1.861
H 0.025 -2.529 -2.198
H -1.777 1.019 -0.598
Cl 0.128 1.621 -1.794
C -1.080 -0.796 -1.558
C 1.009 -0.750 0.361
H -1.644 -0.589 -2.466
C -0.151 0.192 0.541
H -0.291 0.677 3.269
C 0.230 -1.504 -1.887
H 1.729 -0.801 1.169
C 1.177 -1.507 -0.724
H -0.913 -0.292 1.165
SMILES: Cl[C@H]1CCC=C[C@H]1[C@@H]1CO1

21
C8H11ClO
H -0.445 1.333 0.695
H 1.702 -0.728 1.426
C 0.603 0.235 -2.038
C -1.575 -0.572 -1.109
C -0.595 -0.635 -2.278
C 0.873 0.670 2.897
C 1.095 0.166 1.548
C -0.816 -0.717 0.195
H -2.093 0.389 -1.106
H -0.261 -1.656 0.198
H 1.303 0.147 3.741
H 1.780 1.373 -0.724
H -1.097 -0.329 -3.197
O 1.825 1.295 2.027
H -0.272 -1.668 -2.441
H -0.017 1.252 3.095
C 0.137 0.447 0.420
C 0.915 0.732 -0.840
H 1.233 0.468 -2.887
Cl -1.968 -0.846 1.567
H -2.327 -1.354 -1.190
SMILES: Cl[C@H]1CCC=C[C@@H]1[C@@H]1CO1

26
C10H15Cl
H -1.533 -2.299 -1.853
H -0.206 1.528 2.626
C -0.767 -0.501 -0.783
C -0.537 2.320 0.126
H -0.606 3.100 0.880
H 1.031 0.449 -1.379
C 0.909 -1.542 1.448
H 2.468 -0.495 0.404
C 0.584 0.089 -0.448
C 0.361 -0.464 2.334
H -1.395 -0.731 0.069
C -0.875 -1.448 -1.944
C 0.177 0.794 1.925
C -1.492 -0.079 -2.031
H -1.007 0.650 -2.661
H 1.661 -2.115 1.992
H 0.111 -2.250 1.204
H 1.700 -1.759 -0.550
C 1.508 -0.962 0.170
H 0.105 -0.729 3.353
C 0.487 1.272 0.527
H -1.519 1.886 -0.039
H -2.569 -0.007 -1.997
H 1.461 1.774 0.544
H 0.021 -1.626 -2.522
Cl -0.076 3.144 -1.395
SMILES: ClC[C@H]1C=CCC[C@H]1C1CC1